# Enthalpies of isomers of C10H17N2O2P (computed, isolated molecules, 298.15 K, machine-learned potential, ±0.03 eV)

| isomer | ΔH relative to the lowest isomer listed (eV) |
| --- | --- |
| CC(=O)N[C@@]1([P@](C)CC#N)CCC[C@@H]1O | 0.000 |
| CP(C)[C@@H](O)Cc1cc(CCO)ncn1 | 0.468 |
| CP(C)c1oncc1CN1CC[C@@H](O)C1 | 2.262 |